**Calculated conformers of CP(C)[C@H]1CC[C@@H]1c1ccc(F)cc1 (isolated molecules, atoms numbered as in the SMILES, hydrogens last, machine-learned potential, ±0.4 kJ/mol)**

conformer: shape, energy above the lowest (kJ/mol)
1: C1-P2-C4-C5 77°; C6-C7-C8-C9 -52°, 0.0
2: C1-P2-C4-C5 -69°; C6-C7-C8-C9 125°, 2.7
3: C1-P2-C4-C5 54°; C6-C7-C8-C9 -143°, 4.0
4: C1-P2-C4-C5 -46°; C6-C7-C8-C9 130°, 5.2
5: C1-P2-C4-C5 81°; C6-C7-C8-C9 151°, 6.9